Conformers of C=C[C@H](C)N/C=C/O (calculated, isolated molecules, atoms numbered as in the SMILES, hydrogens last, machine-learned potential, ±0.004 eV)

conformer: shape | energy above the lowest (eV)
- 1: C1-C2-C3-C4 -110°; C2-C3-N5-C6 -64°; C3-N5-C6-C7 -12°; C6-C7-O8-H19 3° | 0.000
- 2: C1-C2-C3-C4 -2°; C2-C3-N5-C6 -166°; C3-N5-C6-C7 14°; C6-C7-O8-H19 -3° | 0.014
- 3: C1-C2-C3-C4 135°; C2-C3-N5-C6 -168°; C3-N5-C6-C7 14°; C6-C7-O8-H19 -2° | 0.016
- 4: C1-C2-C3-C4 -117°; C2-C3-N5-C6 -158°; C3-N5-C6-C7 -9°; C6-C7-O8-H19 143° | 0.023
- 5: C1-C2-C3-C4 -109°; C2-C3-N5-C6 -64°; C3-N5-C6-C7 -11°; C6-C7-O8-H19 149° | 0.024

19
C=C[C@H](C)N/C=C/O conformer 1, 0.000 eV
C -0.44 0.51 2.23
C -0.93 0.29 1.01
C -0.31 0.77 -0.27
C -1.15 1.87 -0.89
N -0.13 -0.28 -1.27
C 0.73 -1.35 -0.99
C 1.61 -1.44 0.01
O 2.53 -2.45 0.15
H 0.50 1.03 2.36
H -0.94 0.16 3.11
H -1.87 -0.25 0.90
H 0.69 1.17 -0.05
H -1.27 2.70 -0.19
H -2.15 1.49 -1.13
H -0.69 2.24 -1.81
H -1.02 -0.59 -1.64
H 0.71 -2.13 -1.75
H 1.68 -0.72 0.81
H 2.46 -3.03 -0.61

19
C=C[C@H](C)N/C=C/O conformer 2, 0.014 eV
C -2.45 0.01 1.80
C -1.52 0.72 1.16
C -0.57 0.20 0.12
C -0.71 -1.30 -0.15
N 0.78 0.59 0.53
C 1.83 0.50 -0.39
C 1.73 0.34 -1.71
O 2.79 0.39 -2.59
H -2.61 -1.04 1.61
H -3.09 0.48 2.53
H -1.40 1.77 1.39
H -0.77 0.75 -0.80
H 0.04 -1.62 -0.86
H -1.70 -1.53 -0.56
H -0.58 -1.86 0.77
H 1.02 0.19 1.43
H 2.81 0.65 0.05
H 0.80 0.17 -2.24
H 3.59 0.60 -2.09

19
C=C[C@H](C)N/C=C/O conformer 3, 0.016 eV
C -0.73 2.78 -0.07
C -0.01 1.97 0.70
C 0.14 0.49 0.52
C 1.61 0.09 0.67
N -0.45 0.07 -0.74
C -0.64 -1.30 -0.98
C -0.59 -2.29 -0.09
O -0.90 -3.60 -0.36
H -1.31 2.40 -0.90
H -0.76 3.85 0.13
H 0.55 2.38 1.54
H -0.44 -0.00 1.31
H 1.98 0.34 1.66
H 2.21 0.63 -0.06
H 1.74 -0.98 0.51
H -0.00 0.53 -1.52
H -0.92 -1.53 -2.00
H -0.31 -2.16 0.95
H -1.19 -3.67 -1.27

19
C=C[C@H](C)N/C=C/O conformer 4, 0.023 eV
C 0.39 -0.38 -2.94
C 0.56 -0.91 -1.73
C 0.33 -0.18 -0.44
C 1.64 -0.06 0.33
N -0.65 -0.91 0.35
C -1.36 -0.21 1.33
C -1.13 1.03 1.76
O -1.96 1.58 2.73
H 0.05 0.64 -3.05
H 0.58 -0.95 -3.83
H 0.90 -1.94 -1.63
H -0.04 0.83 -0.69
H 1.48 0.36 1.32
H 2.08 -1.05 0.46
H 2.35 0.57 -0.21
H -1.28 -1.44 -0.24
H -2.16 -0.77 1.80
H -0.36 1.68 1.37
H -1.43 2.12 3.31